Computed forces (±0.009 eV/Å), one bond to hydrogen stretched or pressed. Atoms in the order of the SMILES, hydrogens last

| molecule | bond | relaxed length (Å) | length (Å) | force on H, away from its neighbour (eV/Å) | energy above the relaxed shape (eV) |
| --- | --- | --- | --- | --- | --- |
| CC(C)/C=C\C=C\N(C)C | C3–H17 | 1.090 | 1.416 | -4.481 | 0.994 |
| N[C@H](C(=O)NCCF)c1ccncc1 | C6–H19 | 1.090 | 1.307 | -4.004 | 0.533 |